## Effects of one substituent, calculated (isolated molecules, 298.15 K, ±0.03 eV)

### Bond dissociation enthalpy

substituent	molecule	product	bond dissociation enthalpy (eV)
methyl	Cc1cccc2ccc(Cc3ccccc3)cc12	Cc1cccc2[c]cc(Cc3ccccc3)cc12 + [H]	4.888
amino	Nc1cccc2ccc(Cc3ccccc3)cc12	Nc1cccc2[c]cc(Cc3ccccc3)cc12 + [H]	4.890
H	c1ccc(Cc2ccc3ccccc3c2)cc1	[c]1cc(Cc2ccccc2)cc2ccccc12 + [H]	4.896
mercapto	Sc1cccc2ccc(Cc3ccccc3)cc12	Sc1cccc2[c]cc(Cc3ccccc3)cc12 + [H]	4.898
hydroxy	Oc1cccc2ccc(Cc3ccccc3)cc12	Oc1cccc2[c]cc(Cc3ccccc3)cc12 + [H]	4.900
bromo	Brc1cccc2ccc(Cc3ccccc3)cc12	Brc1cccc2[c]cc(Cc3ccccc3)cc12 + [H]	4.902
chloro	Clc1cccc2ccc(Cc3ccccc3)cc12	Clc1cccc2[c]cc(Cc3ccccc3)cc12 + [H]	4.902
fluoro	Fc1cccc2ccc(Cc3ccccc3)cc12	Fc1cccc2[c]cc(Cc3ccccc3)cc12 + [H]	4.906

substituent	molecule	product	bond dissociation enthalpy (eV)
2-furyl	N=C(Cc1ccco1)c1ccc([N+](=O)[O-])cc1	N=[C]c1ccc([N+](=O)[O-])cc1 + [CH2]c1ccco1	3.159
2-thienyl	N=C(Cc1cccs1)c1ccc([N+](=O)[O-])cc1	N=[C]c1ccc([N+](=O)[O-])cc1 + [CH2]c1cccs1	3.196
isopropenyl	C=C(C)CC(=N)c1ccc([N+](=O)[O-])cc1	[CH2]C(=C)C + N=[C]c1ccc([N+](=O)[O-])cc1	3.270
4-pyridyl	N=C(Cc1ccncc1)c1ccc([N+](=O)[O-])cc1	N=[C]c1ccc([N+](=O)[O-])cc1 + [CH2]c1ccncc1	3.325
acetamido	CC(=O)NCC(=N)c1ccc([N+](=O)[O-])cc1	[CH2]NC(C)=O + N=[C]c1ccc([N+](=O)[O-])cc1	3.529
H	CC(=N)c1ccc([N+](=O)[O-])cc1	[CH3] + N=[C]c1ccc([N+](=O)[O-])cc1	3.853

### Deprotonation enthalpy

substituent	molecule	product	deprotonation enthalpy (eV)
nitro	O=Cc1cc([N+](=O)[O-])n[nH]1	O=Cc1cc([N+](=O)[O-])n[n-]1	13.889
carboxy	O=Cc1cc(C(=O)O)n[nH]1	O=Cc1cc(C(=O)O)n[n-]1	13.950
cyano	N#Cc1cc(C=O)[nH]n1	N#Cc1cc(C=O)[n-]n1	13.968
methylsulfonyl	CS(=O)(=O)c1cc(C=O)[nH]n1	CS(=O)(=O)c1cc(C=O)[n-]n1	13.977
trifluoromethyl	O=Cc1cc(C(F)(F)F)n[nH]1	O=Cc1cc(C(F)(F)F)n[n-]1	14.166
carbamoyl	NC(=O)c1cc(C=O)[nH]n1	NC(=O)c1cc(C=O)[n-]n1	14.282
acetyl	CC(=O)c1cc(C=O)[nH]n1	CC(=O)c1cc(C=O)[n-]n1	14.286
bromo	O=Cc1cc(Br)n[nH]1	O=Cc1cc(Br)n[n-]1	14.307
methoxycarbonyl	COC(=O)c1cc(C=O)[nH]n1	COC(=O)c1cc(C=O)[n-]n1	14.339
chloro	O=Cc1cc(Cl)n[nH]1	O=Cc1cc(Cl)n[n-]1	14.342
acetoxy	CC(=O)Oc1cc(C=O)[nH]n1	CC(=O)Oc1cc(C=O)[n-]n1	14.357
ethynyl	C#Cc1cc(C=O)[nH]n1	C#Cc1cc(C=O)[n-]n1	14.398
fluoro	O=Cc1cc(F)n[nH]1	O=Cc1cc(F)n[n-]1	14.438
hydroxymethyl	O=Cc1cc(CO)n[nH]1	O=Cc1cc(CO)n[n-]1	14.441
acetamido	CC(=O)Nc1cc(C=O)[nH]n1	CC(=O)Nc1cc(C=O)[n-]n1	14.448
mercapto	O=Cc1cc(S)n[nH]1	O=Cc1cc(S)n[n-]1	14.456
phenyl	O=Cc1cc(-c2ccccc2)n[nH]1	O=Cc1cc(-c2ccccc2)n[n-]1	14.483
methylthio	CSc1cc(C=O)[nH]n1	CSc1cc(C=O)[n-]n1	14.545
vinyl	C=Cc1cc(C=O)[nH]n1	C=Cc1cc(C=O)[n-]n1	14.578
aminomethyl	NCc1cc(C=O)[nH]n1	NCc1cc(C=O)[n-]n1	14.611
benzyl	O=Cc1cc(Cc2ccccc2)n[nH]1	O=Cc1cc(Cc2ccccc2)n[n-]1	14.618
hydroxy	O=Cc1cc(O)n[nH]1	O=Cc1cc(O)n[n-]1	14.626
tert-butyl	CC(C)(C)c1cc(C=O)[nH]n1	CC(C)(C)c1cc(C=O)[n-]n1	14.685
methoxy	COc1cc(C=O)[nH]n1	COc1cc(C=O)[n-]n1	14.705
cyclopropyl	O=Cc1cc(C2CC2)n[nH]1	O=Cc1cc(C2CC2)n[n-]1	14.705
H	O=Cc1ccn[nH]1	O=Cc1ccn[n-]1	14.717
isopropyl	CC(C)c1cc(C=O)[nH]n1	CC(C)c1cc(C=O)[n-]n1	14.723
ethyl	CCc1cc(C=O)[nH]n1	CCc1cc(C=O)[n-]n1	14.742
dimethylamino	CN(C)c1cc(C=O)[nH]n1	CN(C)c1cc(C=O)[n-]n1	14.746
amino	Nc1cc(C=O)[nH]n1	Nc1cc(C=O)[n-]n1	14.772